**Geometry (calculated, isolated molecules, Å, at the energy minimum)**

35
C15H19N
H -1.333 -1.550 -0.976
N 2.646 0.805 -1.503
C 1.691 2.236 0.214
C -0.341 1.610 1.387
H 3.500 -0.583 -2.775
C -1.510 -0.482 0.844
H -3.272 -0.831 1.988
H -0.585 -3.696 -0.013
C 2.591 -0.468 -2.188
C -1.596 -1.775 0.061
C -2.350 1.013 2.578
H 0.813 3.393 1.761
H 0.500 -0.709 -0.970
C -2.441 -0.164 1.808
H 2.179 1.988 -3.201
C -0.424 0.424 0.616
H -0.858 -3.076 1.619
H 2.527 2.909 0.093
C -2.989 -2.393 0.041
C 0.570 0.183 -0.371
C -0.587 -2.794 0.601
H 3.904 1.686 -2.908
H -2.999 -3.250 -0.632
H 3.028 2.834 -1.901
H -3.100 1.220 3.328
C 2.950 1.888 -2.425
H 2.543 -1.280 -1.465
H 1.731 -0.551 -2.867
H 0.423 -2.389 0.625
C -1.315 1.886 2.372
C 1.616 1.058 -0.581
H -3.740 -1.681 -0.299
H -1.229 2.794 2.955
C 0.740 2.499 1.156
H -3.280 -2.753 1.028
SMILES: CC(C)c1cccc2ccc(N(C)C)cc12

32
C11H16F3NO
C -0.755 -2.051 -0.666
C -0.736 2.122 0.624
H 2.956 -0.457 -0.927
H 0.482 0.125 -1.512
H 1.184 2.950 0.104
H -2.535 1.028 0.980
H 0.665 -2.891 1.406
C 1.077 -1.957 1.025
H -1.650 -1.047 1.518
H 3.184 -2.213 0.512
H 0.368 2.128 -1.232
H -0.504 2.275 1.681
C -1.576 0.849 0.494
H 2.067 -3.094 -0.531
F -1.948 3.255 -1.066
N 2.122 -1.022 -0.891
C 0.971 -0.220 -0.595
H -1.574 -2.563 -0.169
C -1.535 3.334 0.208
O 1.358 0.946 0.136
F -2.628 3.496 0.963
H 1.424 -1.357 1.867
H -1.168 -2.998 -2.493
C 0.047 -1.136 0.227
C 2.210 -2.167 0.026
H -1.790 0.643 -0.557
C -0.892 -0.354 1.148
F -0.818 4.462 0.316
C -0.536 -2.306 -1.957
C 0.578 2.086 -0.158
H -0.332 -0.011 2.020
H 0.283 -1.853 -2.499
SMILES: C=C[C@@]12CCN[C@@H]1OC[C@@H](C(F)(F)F)CC2